# Bonds broken and formed (computed, isolated molecules, 298.15 K, bond dissociation enthalpies in kJ/mol, from a machine-learned potential, ±2 kJ/mol)

CCCN=CC1CC1 + hydrogen fluoride (F) -> CCCF + N=CC1CC1; broken C-N in CCCN=CC1CC1 318.6, F-H in hydrogen fluoride (F) 570.3; formed C-F in CCCF 474.0, N-H in N=CC1CC1 379.6; ΔH 888.9 - 853.6 = 35.3 kJ/mol

CCCN=CCC(=O)O + water (O) -> O=C(O)CC=NCCCO + hydrogen ([H][H]); broken C-H in CCCN=CCC(=O)O 426.5, O-H in water (O) 496.4; formed C-O in O=C(O)CC=NCCCO 392.6, H-H in hydrogen ([H][H]) 435.4; ΔH 922.9 - 828.0 = 94.9 kJ/mol

CCCN=CCOC + hydrogen chloride (Cl) -> CCCN=CCCl + methanol (CO); broken C-O in CCCN=CCOC 304.0, Cl-H in hydrogen chloride (Cl) 431.1; formed C-Cl in CCCN=CCCl 302.4, O-H in methanol (CO) 438.1; ΔH 735.1 - 740.5 = -5.4 kJ/mol